# Calculated electron affinities of radicals (gas phase, 298.15 K, from a machine-learned potential, ±0.02 eV)

radical	anion	electron affinity (eV)
Cc1cccc(N[CH]S(C)(=O)=O)c1	Cc1cccc(N[CH-]S(C)(=O)=O)c1	1.783
[CH2]C(=O)Nc1ccc2c(C)c[nH]c2c1	[CH2-]C(=O)Nc1ccc2c(C)c[nH]c2c1	1.830
[CH2]C(=O)c1ccc(C2CC2)[nH]1	[CH2-]C(=O)c1ccc(C2CC2)[nH]1	2.007
Cc1cccc([N]CS(C)(=O)=O)c1	Cc1cccc([N-]CS(C)(=O)=O)c1	2.318
[CH2]S(=O)(=O)CNc1cccc(C)c1	[CH2-]S(=O)(=O)CNc1cccc(C)c1	2.450
CC(=O)[N]c1ccc2c(C)c[nH]c2c1	CC(=O)[N-]c1ccc2c(C)c[nH]c2c1	2.457
CC(=O)Nc1ccc2c(c1)[N]C=C2C	CC(=O)Nc1ccc2c(C)c[n-]c2c1	2.530
CC(=O)C1=CC=C(C2CC2)[N]1	CC(=O)c1ccc(C2CC2)[n-]1	2.614
Cc1cc(C([NH])=O)cc(C(=O)O)c1	Cc1cc(C([NH-])=O)cc(C(=O)O)c1	3.263
Cc1cc(C(N)=O)cc(C([O])=O)c1	Cc1cc(C(N)=O)cc(C(=O)[O-])c1	3.864